# Isomers, computed (gas phase, 298.15 K)

## C12H13N7O2S (±0.9 kcal/mol)

| isomer | enthalpy above the lowest of these (kcal/mol) |
| --- | --- |
| C=Cc1nnc([N+](=O)[O-])c(Nc2sc(N)c3c2N[C@H](C)C3)n1 | 26.6 |
| C[C@H](c1nccs1)[C@H](Cc1nnno1)OCc1cnncn1 | 4.5 |
| NS(=O)(=O)c1cc(/N=N/[C@H]2CCCc3ncccc32)nnn1 | 0.0 |

## C6H10N2S (±0.4 kcal/mol)

| isomer | enthalpy above the lowest of these (kcal/mol) |
| --- | --- |
| CSN1CC[C@H](C#N)C1 | 14.8 |
| CCc1cc(SC)n[nH]1 | 4.7 |
| CC(C)c1cc(S)n[nH]1 | 2.8 |
| N#C[C@H]1CCC[C@@H](S)N1 | 1.5 |
| NC[C@H](N)c1cccs1 | 0.0 |

## C14H24F2 (±0.3 kcal/mol)

| isomer | enthalpy above the lowest of these (kcal/mol) |
| --- | --- |
| C[C@H]1CCC[C@H]1C[C@@H]1[C@@H](F)CCCC[C@H]1F | 3.0 |
| C[C@H]1CCC[C@H]1C[C@H]1[C@@H](F)CCCC[C@H]1F | 2.7 |
| C[C@H]1CCC[C@@H]1C[C@H]1[C@@H](F)CCCC[C@H]1F | 2.1 |
| C[C@H]1CCC[C@@H]1CC1[C@H](F)CCCC[C@H]1F | 0.0 |